# Computed conformers of O=C1OC[C@H](c2cccs2)[C@@H]1Cc1ccccc1 (isolated molecules, atoms numbered as in the SMILES, hydrogens last, machine-learned potential, ±0.004 eV)

conformer: shape, ΔE (eV)
1: C4-C5-C6-C7 134°; C5-C11-C12-C13 66°; C11-C12-C13-C14 62°, 0.000
2: C4-C5-C6-C7 -65°; C5-C11-C12-C13 63°; C11-C12-C13-C14 -105°, 0.006
3: C4-C5-C6-C7 8°; C5-C11-C12-C13 -55°; C11-C12-C13-C14 -75°, 0.034
4: C4-C5-C6-C7 -17°; C5-C11-C12-C13 83°; C11-C12-C13-C14 -120°, 0.066
5: C4-C5-C6-C7 -41°; C5-C11-C12-C13 153°; C11-C12-C13-C14 83°, 0.088